# Conformers (calculated, isolated molecules, atoms numbered as in the SMILES, hydrogens last, from a machine-learned potential, ±0.4 kJ/mol)

## C(=C/C=C\c1cccs1)/C=C\c1ccco1

conformer: shape | energy above the lowest (kJ/mol)
1: C1-C2-C3-C4 -171°; C3-C4-C5-C6 -173°; C2-C1-C10-C11 -180°; C10-C11-C12-C13 -178° | 0.00
2: C1-C2-C3-C4 170°; C3-C4-C5-C6 -30°; C2-C1-C10-C11 178°; C10-C11-C12-C13 180° | 1.62
3: C1-C2-C3-C4 170°; C3-C4-C5-C6 -33°; C2-C1-C10-C11 169°; C10-C11-C12-C13 -23° | 4.72
4: C1-C2-C3-C4 -52°; C3-C4-C5-C6 -14°; C2-C1-C10-C11 171°; C10-C11-C12-C13 -180° | 13.43

## C=C(C)/C=C/C=C/C=C/B(O)O

1: C1-C2-C4-C5 -180°; C4-C5-C6-C7 -180°; C6-C7-C8-C9 -180°; C8-C9-B10-O11 0°; C9-B10-O11-H24 -180° | 0.00
2: C1-C2-C4-C5 -180°; C4-C5-C6-C7 20°; C6-C7-C8-C9 180°; C8-C9-B10-O11 -4°; C9-B10-O11-H24 -1° | 15.38
3: C1-C2-C4-C5 180°; C4-C5-C6-C7 179°; C6-C7-C8-C9 -17°; C8-C9-B10-O11 1°; C9-B10-O11-H24 180° | 23.81
4: C1-C2-C4-C5 -179°; C4-C5-C6-C7 22°; C6-C7-C8-C9 -180°; C8-C9-B10-O11 0°; C9-B10-O11-H24 -180° | 24.19

## C=C(C)/C=C/C=C/C=C\B(O)O

1: C1-C2-C4-C5 -180°; C4-C5-C6-C7 180°; C6-C7-C8-C9 179°; C8-C9-B10-O11 2°; C9-B10-O11-H24 -180° | 0.00
2: C1-C2-C4-C5 -179°; C4-C5-C6-C7 18°; C6-C7-C8-C9 179°; C8-C9-B10-O11 -179°; C9-B10-O11-H24 -180° | 24.88
3: C1-C2-C4-C5 180°; C4-C5-C6-C7 9°; C6-C7-C8-C9 180°; C8-C9-B10-O11 180°; C9-B10-O11-H24 180° | 24.89
4: C1-C2-C4-C5 -179°; C4-C5-C6-C7 16°; C6-C7-C8-C9 176°; C8-C9-B10-O11 -42°; C9-B10-O11-H24 -5° | 25.21

## C=C(C)/C=C/C=C\C=C/B(O)O

1: C1-C2-C4-C5 179°; C4-C5-C6-C7 179°; C6-C7-C8-C9 -179°; C8-C9-B10-O11 -1°; C9-B10-O11-H24 180° | 0.00
2: C1-C2-C4-C5 -180°; C4-C5-C6-C7 -180°; C6-C7-C8-C9 173°; C8-C9-B10-O11 -33°; C9-B10-O11-H24 -4° | 3.26
3: C1-C2-C4-C5 -180°; C4-C5-C6-C7 180°; C6-C7-C8-C9 -179°; C8-C9-B10-O11 180°; C9-B10-O11-H24 -180° | 11.37
4: C1-C2-C4-C5 180°; C4-C5-C6-C7 38°; C6-C7-C8-C9 -170°; C8-C9-B10-O11 176°; C9-B10-O11-H24 -180° | 25.55

## C=C(C)/C=C/C=C\C=C\B(O)O

1: C1-C2-C4-C5 180°; C4-C5-C6-C7 180°; C6-C7-C8-C9 -180°; C8-C9-B10-O11 179°; C9-B10-O11-H24 0° | 0.00
2: C1-C2-C4-C5 180°; C4-C5-C6-C7 179°; C6-C7-C8-C9 -180°; C8-C9-B10-O11 179°; C9-B10-O11-H24 180° | 2.92
3: C1-C2-C4-C5 179°; C4-C5-C6-C7 179°; C6-C7-C8-C9 -180°; C8-C9-B10-O11 -180°; C9-B10-O11-H24 180° | 10.77

## C=C(C)/C=C/C=C/C=C/Br

1: C1-C2-C4-C5 -180°; C4-C5-C6-C7 -180°; C6-C7-C8-C9 180° | 0.00
2: C1-C2-C4-C5 -179°; C4-C5-C6-C7 -178°; C6-C7-C8-C9 32° | 13.09
3: C1-C2-C4-C5 -32°; C4-C5-C6-C7 180°; C6-C7-C8-C9 -180° | 13.20
4: C1-C2-C4-C5 -180°; C4-C5-C6-C7 23°; C6-C7-C8-C9 -179° | 13.47
5: C1-C2-C4-C5 -31°; C4-C5-C6-C7 180°; C6-C7-C8-C9 -31° | 26.13